Heats of reaction, computed (isolated molecules, 298.15 K, ±0.03 eV)

reaction: heat of reaction (eV) | Gibbs energy of reaction (eV)
COCNCCl + O ⇌ COCNCO + Cl: 0.099 | 0.143
COCNCCl + ClCl ⇌ COC(Cl)NCCl + Cl: -1.423 | -1.392
COCNCCl + ClCl ⇌ COCNC(Cl)Cl + Cl: -1.147 | -1.123
CS(=O)C=C=CO + [H][H] ⇌ CS(=O)CC=CO: -2.233 | -1.792
CS(=O)C=C=CO + ClCl ⇌ O=S(C=C=CO)CCl + Cl: -1.109 | -1.074
CS(=O)C=C=CO + Br ⇌ CS(=O)CC(Br)=CO: -1.567 | -1.041
CS(=O)C=C=CO + Cl ⇌ CS(=O)C(Cl)C=CO: -1.265 | -0.787
Oc1nc(F)c[nH]1 + O[N+](=O)[O-] ⇌ O=[N+]([O-])c1[nH]c(O)nc1F + O: -1.148 | -1.085
Oc1nc(F)c[nH]1 + ClCl ⇌ Oc1nc(F)c(Cl)[nH]1 + Cl: -1.038 | -1.027
c1ccc(C2CO2)nc1 + ClCl ⇌ Clc1ccnc(C2CO2)c1 + Cl: -1.269 | -1.248
c1ccc(C2CO2)nc1 + ClCl ⇌ ClC1(c2ccccn2)CO1 + Cl: -1.211 | -1.184
c1ccc(C2CO2)nc1 + O ⇌ OCC(O)c1ccccn1: -1.046 | -0.572
c1ccc(C2CO2)nc1 + ClCl ⇌ ClC1OC1c1ccccn1 + Cl: -1.303 | -1.271
CCC(C)(C)OC(C)=O + ClCl ⇌ CC(=O)OC(C)(C)CCCl + Cl: -1.218 | -1.203
CCC(C)(C)OC(C)=O + ClCl ⇌ CCC(C)(C)OC(=O)CCl + Cl: -1.019 | -0.975
CCC(C)(C)OC(C)=O + C ⇌ CC + CCC(C)OC(C)=O: 0.163 | 0.099
CCC(C)(C)OC(C)=O + C ⇌ CC + CCC(C)(C)OC=O: 0.419 | 0.413
Fc1nc(Cl)co1 + O[N+](=O)[O-] ⇌ O=[N+]([O-])c1oc(F)nc1Cl + O: -0.821 | -0.769
Fc1nc(Cl)co1 + ClCl ⇌ Fc1nc(Cl)c(Cl)o1 + Cl: -1.038 | -1.021